**Geometry and vibrations (computed, gas phase, Å, at the energy minimum)**

O=C(Nc1nc(F)co1)N[C@@H]1CCCC[C@H]2OCN[C@@H]12, C12H17FN4O3

37
C12H17FN4O3
O 0.98 2.09 1.51
C -0.17 1.72 1.36
N -1.15 2.19 2.25
C -2.46 1.86 2.33
N -3.15 1.07 1.55
C -4.40 1.12 2.11
F -5.38 0.42 1.58
C -4.44 1.92 3.19
O -3.15 2.42 3.33
N -0.62 0.90 0.39
C 0.32 0.27 -0.53
C -0.32 0.18 -1.92
C 0.69 0.23 -3.07
C 1.64 -0.95 -3.16
C 2.52 -1.16 -1.93
C 1.81 -1.88 -0.79
O 2.79 -2.24 0.18
C 2.17 -2.11 1.45
N 1.29 -0.97 1.37
C 0.73 -1.09 0.02
H -0.78 2.80 2.97
H -5.18 2.23 3.89
H -1.58 0.60 0.42
H 1.19 0.92 -0.57
H -1.00 1.02 -2.03
H -0.92 -0.73 -1.99
H 1.27 1.15 -2.97
H 0.14 0.31 -4.00
H 1.08 -1.87 -3.36
H 2.29 -0.80 -4.03
H 3.37 -1.79 -2.19
H 2.92 -0.21 -1.57
H 1.35 -2.79 -1.19
H 1.58 -3.01 1.66
H 2.94 -1.99 2.20
H 1.83 -0.12 1.44
H -0.17 -1.71 0.09

Vibrational wavenumbers, cm⁻¹: 16, 40, 52, 61, 84, 95, 113, 163, 212, 216, 241, 250, 273, 325, 344, 357, 375, 379, 412, 448, 464, 478, 499, 510, 536, 604, 634, 673, 692, 704, 715, 721, 750, 766, 801, 838, 844, 860, 878, 909, 941, 975, 991, 1013, 1028, 1040, 1044, 1059, 1064, 1098, 1112, 1121, 1131, 1136, 1161, 1163, 1192, 1223, 1228, 1229, 1264, 1272, 1292, 1306, 1317, 1321, 1332, 1335, 1352, 1369, 1381, 1389, 1396, 1401, 1406, 1414, 1432, 1490, 1492, 1497, 1503, 1504, 1532, 1538, 1603, 1663, 1700, 1770, 2986, 3009, 3014, 3017, 3018, 3024, 3037, 3072, 3076, 3076, 3084, 3089, 3139, 3335, 3487, 3517, 3642
Zero-point energy: 802.5 kJ/mol
Entropy at 298.15 K (vibrations below 60 cm^-1 counted as 60): 558.7 J/(mol K)
Rotational constants (GHz): 0.618, 0.171, 0.160

O=C(Nc1nc(F)co1)N[C@@H]1CCCC[C@H]2OCN[C@H]12, C12H17FN4O3

37
C12H17FN4O3
O 1.77 0.38 -2.98
C 0.84 -0.22 -2.48
N 0.00 -0.97 -3.33
C -1.08 -1.72 -3.00
N -1.58 -1.96 -1.83
C -2.66 -2.76 -2.11
F -3.42 -3.21 -1.14
C -2.77 -2.99 -3.43
O -1.73 -2.30 -4.03
N 0.50 -0.24 -1.18
C 1.30 0.44 -0.17
C 1.89 -0.60 0.79
C 2.28 -0.10 2.19
C 1.13 -0.10 3.19
C 0.04 0.95 2.99
C -0.53 0.98 1.59
O -1.63 1.88 1.49
C -1.28 2.90 0.55
N -0.30 2.35 -0.34
C 0.49 1.51 0.55
H 0.26 -0.92 -4.30
H -3.44 -3.54 -4.07
H -0.25 -0.85 -0.89
H 2.10 0.94 -0.72
H 1.16 -1.41 0.91
H 2.75 -1.05 0.30
H 3.05 -0.77 2.57
H 2.74 0.89 2.13
H 0.66 -1.10 3.16
H 1.53 0.01 4.20
H -0.77 0.78 3.70
H 0.44 1.95 3.21
H -0.89 -0.02 1.31
H -2.18 3.21 0.03
H -0.85 3.75 1.09
H -0.76 1.75 -1.02
H 1.19 2.16 1.08

Vibrational wavenumbers, cm⁻¹: 14, 27, 35, 66, 87, 89, 109, 157, 198, 208, 228, 239, 274, 299, 329, 374, 375, 408, 417, 435, 470, 482, 497, 515, 616, 624, 633, 652, 676, 693, 717, 723, 749, 768, 802, 820, 840, 844, 894, 922, 942, 965, 968, 1011, 1032, 1036, 1045, 1051, 1064, 1078, 1105, 1119, 1130, 1138, 1147, 1176, 1202, 1216, 1223, 1228, 1261, 1271, 1283, 1295, 1317, 1326, 1343, 1349, 1368, 1375, 1379, 1382, 1389, 1395, 1403, 1408, 1418, 1475, 1489, 1496, 1503, 1505, 1537, 1539, 1607, 1661, 1700, 1788, 2988, 3019, 3025, 3027, 3029, 3032, 3042, 3073, 3077, 3081, 3089, 3109, 3128, 3334, 3496, 3499, 3644
Zero-point energy: 802.3 kJ/mol
Entropy at 298.15 K (vibrations below 60 cm^-1 counted as 60): 559.5 J/(mol K)
Rotational constants (GHz): 0.488, 0.207, 0.189

COc1ccc(CSC(=O)Cc2ccco2)cc1, C14H14O3S

32
C14H14O3S
C 4.28 0.28 -1.05
O 3.14 0.57 -1.84
C 2.05 1.06 -1.19
C 1.99 1.30 0.17
C 0.80 1.79 0.73
C -0.31 2.04 -0.06
C -1.60 2.52 0.55
S -2.88 1.23 0.52
C -2.21 0.16 1.76
O -1.34 0.49 2.52
C -2.79 -1.23 1.72
C -1.96 -2.07 0.81
C -0.77 -1.89 0.20
C -0.52 -3.08 -0.56
C -1.58 -3.89 -0.34
O -2.48 -3.29 0.49
C -0.23 1.79 -1.43
C 0.94 1.31 -2.00
H 4.66 1.18 -0.55
H 4.05 -0.47 -0.29
H 5.03 -0.10 -1.73
H 2.83 1.11 0.82
H 0.75 1.95 1.80
H -2.03 3.35 -0.01
H -1.46 2.83 1.59
H -2.79 -1.63 2.74
H -3.82 -1.21 1.36
H -0.14 -1.01 0.28
H 0.33 -3.30 -1.17
H -1.85 -4.87 -0.69
H -1.09 1.97 -2.06
H 1.01 1.12 -3.06

Vibrational wavenumbers, cm⁻¹: 15, 26, 33, 48, 59, 96, 111, 142, 157, 202, 219, 250, 267, 292, 339, 362, 384, 423, 446, 503, 522, 558, 572, 608, 624, 644, 680, 698, 744, 749, 759, 766, 823, 828, 842, 847, 879, 882, 899, 952, 956, 965, 976, 1031, 1034, 1082, 1084, 1103, 1125, 1163, 1176, 1183, 1197, 1214, 1223, 1229, 1231, 1263, 1270, 1290, 1334, 1338, 1355, 1425, 1451, 1461, 1478, 1480, 1507, 1518, 1548, 1554, 1630, 1636, 1663, 1743, 3021, 3048, 3073, 3090, 3102, 3137, 3159, 3173, 3196, 3206, 3221, 3244, 3265, 3293
Zero-point energy: 660.3 kJ/mol
Entropy at 298.15 K (vibrations below 60 cm^-1 counted as 60): 553.9 J/(mol K)
Rotational constants (GHz): 0.491, 0.289, 0.213

CC(=O)N/C=C\C=C/c1ccncc1, C11H12N2O

26
C11H12N2O
C 1.06 2.25 1.49
C 1.97 1.41 0.64
O 3.16 1.26 0.86
N 1.34 0.78 -0.41
C 1.98 -0.14 -1.22
C 1.38 -0.89 -2.16
C -0.02 -0.89 -2.57
C -1.15 -0.80 -1.83
C -1.32 -0.81 -0.38
C -2.42 -0.15 0.19
C -2.57 -0.13 1.57
N -1.73 -0.74 2.42
C -0.70 -1.40 1.87
C -0.46 -1.46 0.51
H 1.66 2.87 2.14
H 0.41 2.87 0.88
H 0.43 1.59 2.09
H 0.35 0.90 -0.51
H 3.04 -0.19 -1.05
H 2.04 -1.50 -2.77
H -0.17 -0.96 -3.64
H -2.08 -0.73 -2.39
H -3.14 0.36 -0.44
H -3.40 0.39 2.02
H -0.04 -1.90 2.56
H 0.40 -2.00 0.13

Vibrational wavenumbers, cm⁻¹: 27, 39, 52, 61, 95, 126, 162, 198, 218, 277, 380, 386, 408, 430, 487, 556, 580, 608, 625, 648, 677, 717, 760, 784, 795, 838, 868, 893, 948, 982, 987, 992, 999, 1007, 1009, 1012, 1060, 1090, 1107, 1151, 1215, 1236, 1242, 1255, 1291, 1296, 1363, 1398, 1416, 1440, 1460, 1477, 1492, 1526, 1529, 1592, 1641, 1659, 1697, 1779, 3047, 3119, 3138, 3161, 3171, 3175, 3176, 3183, 3190, 3209, 3225, 3630
Zero-point energy: 553.1 kJ/mol
Entropy at 298.15 K (vibrations below 60 cm^-1 counted as 60): 484.2 J/(mol K)
Rotational constants (GHz): 0.864, 0.630, 0.433

C[Si](C)(C)NC(=S)Nc1ccccc1, C10H16N2SSi

30
C10H16N2SSi
C 1.38 2.41 2.22
Si 0.10 1.08 2.08
C -1.57 1.84 1.71
C -0.02 0.03 3.61
N 0.36 0.10 0.63
C 1.43 -0.68 0.36
S 2.71 -0.87 1.42
N 1.44 -1.35 -0.82
C 0.47 -1.31 -1.85
C 0.06 -0.09 -2.40
C -0.88 -0.08 -3.43
C -1.39 -1.27 -3.93
C -0.96 -2.48 -3.40
C -0.04 -2.50 -2.36
H 1.42 3.02 1.32
H 1.13 3.07 3.06
H 2.37 1.99 2.40
H -1.88 2.49 2.52
H -2.34 1.07 1.60
H -1.55 2.44 0.80
H -0.78 -0.74 3.49
H 0.93 -0.45 3.82
H -0.30 0.66 4.46
H -0.38 0.07 -0.06
H 2.18 -2.02 -0.90
H 0.49 0.83 -2.04
H -1.19 0.87 -3.85
H -2.11 -1.26 -4.74
H -1.35 -3.41 -3.79
H 0.28 -3.44 -1.93

Vibrational wavenumbers, cm⁻¹: 26, 34, 57, 69, 95, 125, 128, 135, 163, 180, 195, 200, 221, 260, 280, 308, 355, 416, 480, 500, 538, 571, 612, 624, 633, 659, 684, 686, 704, 706, 712, 768, 781, 784, 851, 858, 866, 870, 873, 928, 968, 990, 1007, 1018, 1048, 1100, 1174, 1192, 1197, 1258, 1287, 1289, 1296, 1322, 1342, 1375, 1450, 1458, 1462, 1464, 1472, 1479, 1485, 1492, 1527, 1545, 1636, 1651, 3025, 3030, 3031, 3106, 3108, 3108, 3111, 3140, 3142, 3185, 3189, 3198, 3204, 3214, 3544, 3621
Zero-point energy: 639.2 kJ/mol
Entropy at 298.15 K (vibrations below 60 cm^-1 counted as 60): 547.1 J/(mol K)
Rotational constants (GHz): 0.894, 0.312, 0.263